Computed proton affinities (gas phase, 298.15 K, machine-learned potential, ±0.5 kcal/mol):

COC1CCCC(O)O1

ion formed	atom	proton affinity (kcal/mol)
C[OH+]C1CCCC(O)O1	O	206.4
COC1CCCC([OH2+])O1	O	202.7
COC1CCCC(O)[OH+]1	O	202.4

COC1CCCC(OC(C)=O)O1

ion formed	atom	proton affinity (kcal/mol)
COC1CCCC(OC(C)=O)[OH+]1	O	206.3
COC1CCCC([OH+]C(C)=O)O1	O	186.4

COC1CCCC(SC)O1

ion formed	atom	proton affinity (kcal/mol)
COC1CCCC([SH+]C)O1	S	208.3
COC1CCCC(SC)[OH+]1	O	204.9
C[OH+]C1CCCC(SC)O1	O	195.7

COC1CCCC([N+](=O)[O-])O1

ion formed	atom	proton affinity (kcal/mol)
C[OH+]C1CCCC([N+](=O)[O-])O1	O	203.0

COC1CCCCO1

ion formed	atom	proton affinity (kcal/mol)
COC1CCCC[OH+]1	O	200.2

CS(=O)(=O)C1CCCC(Br)O1

ion formed	atom	proton affinity (kcal/mol)
CS(=O)(=[OH+])C1CCCC(Br)O1	O	193.7
CS(=O)(=O)C1CCCC(Br)[OH+]1	O	185.3

CS(=O)(=O)C1CCCC(C#N)O1

ion formed	atom	proton affinity (kcal/mol)
CS(=O)(=[OH+])C1CCCC(C#N)O1	O	192.2
CS(=O)(=O)C1CCCC(C#[NH+])O1	N	187.9
CS(=O)(=O)C1CCCC(C#N)[OH+]1	O	182.7